Effects of one substituent, calculated (isolated molecules, 298.15 K, machine-learned potential, ±0.6 kcal/mol):

Bond dissociation enthalpy

| substituent | molecule | product | bond dissociation enthalpy (kcal/mol) |
| --- | --- | --- | --- |
| isopropenyl | C=C(C)c1ccc([Si](C)(C)C)cc1 | C=C(C)c1c[c]c([Si](C)(C)C)cc1 + [H] | 110.8 |
| hydroxy | C[Si](C)(C)c1ccc(O)cc1 | C[Si](C)(C)c1[c]cc(O)cc1 + [H] | 110.7 |
| carboxymethyl | C[Si](C)(C)c1ccc(CC(=O)O)cc1 | C[Si](C)(C)c1[c]cc(CC(=O)O)cc1 + [H] | 110.8 |
| H | C[Si](C)(C)c1ccccc1 (trimethylsilylbenzene) | C[Si](C)(C)c1[c]cccc1 + [H] | 110.6 |
| fluoro | C[Si](C)(C)c1ccc(F)cc1 | C[Si](C)(C)c1[c]cc(F)cc1 + [H] | 111.2 |

| substituent | molecule | product | bond dissociation enthalpy (kcal/mol) |
| --- | --- | --- | --- |
| ethyl | CCCNC(=O)OCS | CCCNC(=O)O[CH]S + [H] | 97.3 |
| methoxycarbonyl | COC(=O)CNC(=O)OCS | COC(=O)CNC(=O)O[CH]S + [H] | 97.3 |
| isopropyl | CC(C)CNC(=O)OCS | CC(C)CNC(=O)O[CH]S + [H] | 97.2 |
| formyl | O=CCNC(=O)OCS | O=CCNC(=O)O[CH]S + [H] | 97.0 |
| acetamido | CC(=O)NCNC(=O)OCS | CC(=O)NCNC(=O)O[CH]S + [H] | 96.9 |

Hydration of the carbonyl group with O

| substituent | molecule | product | reaction enthalpy (kcal/mol) |
| --- | --- | --- | --- |
| methoxycarbonyl | COC(=O)CC(=O)c1ccccc1 | COC(=O)CC(O)(O)c1ccccc1 | -7.4 |
| 2-thienyl | O=C(Cc1cccs1)c1ccccc1 | OC(O)(Cc1cccs1)c1ccccc1 | -5.2 |
| amino | NCC(=O)c1ccccc1 | NCC(O)(O)c1ccccc1 | -7.0 |
| 4-aminophenyl | Nc1ccc(CC(=O)c2ccccc2)cc1 | Nc1ccc(CC(O)(O)c2ccccc2)cc1 | -5.1 |
| aminomethyl | NCCC(=O)c1ccccc1 | NCCC(O)(O)c1ccccc1 | -6.0 |